Computed heats of reaction (gas phase, 298.15 K, ±3 kJ/mol):

reaction: type, heat of reaction (kJ/mol), ΔG (kJ/mol)
NC(=O)C1CC(Cc2ccccc2)CO1 + chlorine (ClCl) = NC(=O)C1CC(Cc2ccc(Cl)cc2)CO1 + hydrogen chloride (Cl): chlorination of the aromatic ring, -118.4, -117.9
NC(=O)C1CC(Cc2ccccc2)CO1 + methane (C) = CC1CC(Cc2ccccc2)CO1 + formamide (NC=O): exchange of groups with methane, 42.3, 30.4
NC(=O)C1CC(Cc2ccccc2)CO1 + chlorine (ClCl) = NC(=O)C1CC(Cc2ccccc2)C(Cl)O1 + hydrogen chloride (Cl): chlorination of a saturated carbon, -144.1, -141.3
NC(=O)C1CC(Cc2ccccc2)CO1 + water (O) = ammonia (N) + O=C(O)C1CC(Cc2ccccc2)CO1: hydrolysis of the C(=O)-N bond, 15.5, 16.8
NC(=O)C1CC(Cc2ccccc2)CO1 + chlorine (ClCl) = NC(=O)C1(Cl)CC(Cc2ccccc2)CO1 + hydrogen chloride (Cl): chlorination of a saturated carbon, -130.0, -127.8
NC(=O)C1CC(Cc2ccccc2)CO1 + nitric acid (O[N+](=O)[O-]) = NC(=O)C1CC(Cc2ccccc2[N+](=O)[O-])CO1 + water (O): nitration of the aromatic ring with nitric acid, -114.6, -108.8
NC(=O)C1CC(Cc2ccccc2)CO1 + chlorine (ClCl) = NC(=O)C1CC(Cc2cccc(Cl)c2)CO1 + hydrogen chloride (Cl): chlorination of the aromatic ring, -123.0, -119.9
NC(=O)C1CC(Cc2ccccc2)CO1 + methane (C) = CC1COC(C(N)=O)C1 + toluene (Cc1ccccc1): exchange of groups with methane, 15.2, -0.5
NC(=O)C1CC(Cl)CO1 + water (O) = NC(=O)C1CC(O)CO1 + hydrogen chloride (Cl): exchange of chlorine for hydroxyl, 14.8, 16.7
NC(=O)C1CC(Cl)CO1 + chlorine (ClCl) = NC(=O)C1(Cl)CC(Cl)CO1 + hydrogen chloride (Cl): chlorination of a saturated carbon, -126.2, -124.0
NC(=O)C1CC(Cl)CO1 = NC(=O)C1C=CCO1 + hydrogen chloride (Cl): loss of hydrogen chloride, 60.0, 12.2
NC(=O)C1CC(Cl)CO1 + water (O) = ammonia (N) + O=C(O)C1CC(Cl)CO1: hydrolysis of the C(=O)-N bond, 17.5, 18.6
NC(=O)C1CC(Cl)CO1 + methane (C) = CC1CC(Cl)CO1 + formamide (NC=O): exchange of groups with methane, 36.3, 24.2
NC(=O)C1CC(Cl)CO1 + chlorine (ClCl) = NC(=O)C1CC(Cl)(Cl)CO1 + hydrogen chloride (Cl): chlorination of a saturated carbon, -112.3, -109.2
NC(=O)C1CC(Cl)CO1 = NC(=O)C1CC=CO1 + hydrogen chloride (Cl): loss of hydrogen chloride, 48.9, 2.1
NC(=O)C1CC(F)CO1 + chlorine (ClCl) = NC(=O)C1CC(F)(Cl)CO1 + hydrogen chloride (Cl): chlorination of a saturated carbon, -125.6, -122.6
NC(=O)C1CC(F)CO1 + methane (C) = CC1CC(F)CO1 + formamide (NC=O): exchange of groups with methane, 34.2, 22.7
NC(=O)C1CC(F)CO1 + water (O) = ammonia (N) + O=C(O)C1CC(F)CO1: hydrolysis of the C(=O)-N bond, 17.4, 18.9
NC(=O)C1CC(F)CO1 + chlorine (ClCl) = NC(=O)C1(Cl)CC(F)CO1 + hydrogen chloride (Cl): chlorination of a saturated carbon, -128.1, -125.8
NC(=O)C1CC(O)CO1 = NC(=O)C1CC(=O)CO1 + hydrogen ([H][H]): loss of hydrogen from the alcohol, 69.6, 31.5
NC(=O)C1CC(O)CO1 + chlorine (ClCl) = NC(=O)C1OCC(O)C1Cl + hydrogen chloride (Cl): chlorination of a saturated carbon, -120.7, -117.8
NC(=O)C1CC(O)CO1 + methane (C) = CC1CC(O)CO1 + formamide (NC=O): exchange of groups with methane, 39.3, 28.5
NC(=O)C1CC(O)CO1 = NC(=O)C1CC=CO1 + water (O): loss of water, 34.1, -14.6
NC(=O)C1CC(O)CO1 + water (O) = ammonia (N) + O=C(O)C1CC(O)CO1: hydrolysis of the C(=O)-N bond, 16.6, 18.0
NC(=O)C1CC(O)CO1 = NC(=O)C1C=CCO1 + water (O): loss of water, 45.2, -4.4
NC(=O)C1CC(O)CO1 + chlorine (ClCl) = NC(=O)C1CC(O)(Cl)CO1 + hydrogen chloride (Cl): chlorination of a saturated carbon, -137.3, -134.0
NC(=O)C1CC([N+](=O)[O-])CO1 + methane (C) = CC1CC([N+](=O)[O-])CO1 + formamide (NC=O): exchange of groups with methane, 31.3, 20.5
NC(=O)C1CC([N+](=O)[O-])CO1 + chlorine (ClCl) = NC(=O)C1CC(Cl)([N+](=O)[O-])CO1 + hydrogen chloride (Cl): chlorination of a saturated carbon, -97.5, -94.8
NC(=O)C1CC([N+](=O)[O-])CO1 + 3 hydrogen ([H][H]) = NC(=O)C1CC(N)CO1 + 2 water (O): reduction of the nitro group with hydrogen, -440.5, -425.1
NC(=O)C1CC([N+](=O)[O-])CO1 + water (O) = ammonia (N) + O=C(O)C1CC([N+](=O)[O-])CO1: hydrolysis of the C(=O)-N bond, 20.2, 20.3
NC(=O)C1CC([N+](=O)[O-])CO1 + chlorine (ClCl) = NC(=O)C1(Cl)CC([N+](=O)[O-])CO1 + hydrogen chloride (Cl): chlorination of a saturated carbon, -126.1, -123.5
NC(=O)C1CC(c2ccccc2)CO1 + nitric acid (O[N+](=O)[O-]) = NC(=O)C1CC(c2ccccc2[N+](=O)[O-])CO1 + water (O): nitration of the aromatic ring with nitric acid, -112.3, -103.8
NC(=O)C1CC(c2ccccc2)CO1 + water (O) = ammonia (N) + O=C(O)C1CC(c2ccccc2)CO1: hydrolysis of the C(=O)-N bond, 15.7, 17.3
NC(=O)C1CC(c2ccccc2)CO1 + chlorine (ClCl) = NC(=O)C1CC(Cl)(c2ccccc2)CO1 + hydrogen chloride (Cl): chlorination of a saturated carbon, -124.2, -118.8
NC(=O)C1CC(c2ccccc2)CO1 + chlorine (ClCl) = NC(=O)C1CC(c2ccccc2Cl)CO1 + hydrogen chloride (Cl): chlorination of the aromatic ring, -120.3, -113.6
NC(=O)C1CC(c2ccccc2)CO1 + methane (C) = CC1CC(c2ccccc2)CO1 + formamide (NC=O): exchange of groups with methane, 37.7, 28.5
NC(=O)C1CC(c2ccccc2)CO1 + chlorine (ClCl) = NC(=O)C1CC(c2ccccc2)C(Cl)O1 + hydrogen chloride (Cl): chlorination of a saturated carbon, -143.4, -139.0
NC(=O)C1CC(c2ccccc2)CO1 + chlorine (ClCl) = NC(=O)C1CC(c2ccc(Cl)cc2)CO1 + hydrogen chloride (Cl): chlorination of the aromatic ring, -118.9, -115.9
NC(=O)C1CC(c2ccccc2)CO1 + nitric acid (O[N+](=O)[O-]) = NC(=O)C1CC(c2ccc([N+](=O)[O-])cc2)CO1 + water (O): nitration of the aromatic ring with nitric acid, -127.4, -118.4
NC(=O)C1COC(Br)C1 + methane (C) = CC1COC(Br)C1 + formamide (NC=O): exchange of groups with methane, 33.4, 24.4
NC(=O)C1COC(Br)C1 + hydrogen chloride (Cl) = NC(=O)C1COC(Cl)C1 + hydrogen bromide (Br): exchange of bromine for chlorine, 7.0, 6.7
NC(=O)C1COC(Br)C1 + water (O) = ammonia (N) + O=C(O)C1COC(Br)C1: hydrolysis of the C(=O)-N bond, 6.7, 9.1
NC(=O)C1COC(Br)C1 = NC(=O)C1C=COC1 + hydrogen bromide (Br): loss of hydrogen bromide, 73.4, 29.3
NC(=O)C1COC(Br)C1 + chlorine (ClCl) = NC(=O)C1CC(Br)OC1Cl + hydrogen chloride (Cl): chlorination of a saturated carbon, -130.2, -125.6
NC(=O)C1COC(Br)C1 + chlorine (ClCl) = NC(=O)C1COC(Br)C1Cl + hydrogen chloride (Cl): chlorination of a saturated carbon, -113.1, -108.2
NC(=O)C1COC(Br)C1 + ammonia (N) = NC(=O)C1COC(N)C1 + hydrogen bromide (Br): exchange of bromine for amino, 2.5, 8.4
NC(=O)C1COC(C(=O)O)C1 + chlorine (ClCl) = NC(=O)C1COC(Cl)(C(=O)O)C1 + hydrogen chloride (Cl): chlorination of a saturated carbon, -123.7, -124.9
NC(=O)C1COC(C(=O)O)C1 + chlorine (ClCl) = NC(=O)C1COC(C(=O)O)C1Cl + hydrogen chloride (Cl): chlorination of a saturated carbon, -112.6, -113.5
NC(=O)C1COC(C(=O)O)C1 + methane (C) = CC1COC(C(=O)O)C1 + formamide (NC=O): exchange of groups with methane, 31.5, 19.7
NC(=O)C1COC(C(=O)O)C1 + methanol (CO) = COC(=O)C1CC(C(N)=O)CO1 + water (O): esterification with methanol, -22.7, -17.6
NC(=O)C1COC(C(=O)O)C1 + methylamine (CN) = CNC(=O)C1CC(C(N)=O)CO1 + water (O): condensation of the acid with methylamine, -39.3, -38.3
NC(=O)C1COC(C(=O)O)C1 = NC(=O)C1CCOC1 + carbon dioxide (O=C=O): loss of carbon dioxide, -25.0, -72.6
NC(=O)C1COC(C(=O)O)C1 + methane (C) = CC1CC(C(N)=O)CO1 + formic acid (O=CO): exchange of groups with methane, 23.8, 14.5
NC(=O)C1COC(C(=O)O)C1 + water (O) = ammonia (N) + O=C(O)C1COC(C(=O)O)C1: hydrolysis of the C(=O)-N bond, 8.9, 7.7
NC(=O)C1COC(C(=O)OO)C1 + chlorine (ClCl) = NC(=O)C1COC(Cl)(C(=O)OO)C1 + hydrogen chloride (Cl): chlorination of a saturated carbon, -121.1, -122.2
NC(=O)C1COC(C(=O)OO)C1 + water (O) = ammonia (N) + O=C(O)C1COC(C(=O)OO)C1: hydrolysis of the C(=O)-N bond, 8.6, 9.1
NC(=O)C1COC(C(=O)OO)C1 + methane (C) = CC1CC(C(N)=O)CO1 + performic acid (O=COO): exchange of groups with methane, 22.8, 13.6
NC(=O)C1COC(C(=O)OO)C1 + chlorine (ClCl) = NC(=O)C1(Cl)COC(C(=O)OO)C1 + hydrogen chloride (Cl): chlorination of a saturated carbon, -120.0, -117.6
NC(=O)C1COC(C(=O)OO)C1 + methane (C) = CC1COC(C(=O)OO)C1 + formamide (NC=O): exchange of groups with methane, 34.3, 21.2
NC(=O)C1COC(C(=O)OO)C1 + hydrogen ([H][H]) = NC(=O)C1COC(C(=O)O)C1 + water (O): reduction of the hydroperoxide with hydrogen, -332.1, -342.2
NC(=O)C1COC(C(=O)OO)C1 + dimethyl sulfide (CSC) = NC(=O)C1COC(C(=O)O)C1 + dimethyl sulfoxide (CS(C)=O): oxidation of dimethyl sulfide by the hydroperoxide, -204.5, -203.8
NC(=O)C1COC(C(N)=O)C1 + water (O) = ammonia (N) + NC(=O)C1CC(C(=O)O)CO1: hydrolysis of the C(=O)-N bond, 9.4, 7.5
NC(=O)C1COC(C(N)=O)C1 + water (O) = ammonia (N) + NC(=O)C1COC(C(=O)O)C1: hydrolysis of the C(=O)-N bond, 18.6, 17.4
NC(=O)C1COC(C(N)=O)C1 + chlorine (ClCl) = NC(=O)C1COC(Cl)(C(N)=O)C1 + hydrogen chloride (Cl): chlorination of a saturated carbon, -129.1, -132.4
NC(=O)C1COC(C(N)=O)C1 + chlorine (ClCl) = NC(=O)C1CC(Cl)(C(N)=O)CO1 + hydrogen chloride (Cl): chlorination of a saturated carbon, -121.8, -122.5
NC(=O)C1COC(C(N)=O)C1 + methane (C) = CC1COC(C(N)=O)C1 + formamide (NC=O): exchange of groups with methane, 35.0, 20.4
NC(=O)C1COC(C(N)=O)C1 + methane (C) = CC1CC(C(N)=O)CO1 + formamide (NC=O): exchange of groups with methane, 35.5, 22.6
NC(=O)C1COC(Cl)C1 + water (O) = NC(=O)C1COC(O)C1 + hydrogen chloride (Cl): exchange of chlorine for hydroxyl, -4.9, 2.5
NC(=O)C1COC(Cl)C1 + chlorine (ClCl) = NC(=O)C1CC(Cl)OC1Cl + hydrogen chloride (Cl): chlorination of a saturated carbon, -131.6, -126.9
NC(=O)C1COC(Cl)C1 + methane (C) = CC1COC(Cl)C1 + formamide (NC=O): exchange of groups with methane, 33.3, 24.4
NC(=O)C1COC(Cl)C1 = NC(=O)C1C=COC1 + hydrogen chloride (Cl): loss of hydrogen chloride, 66.5, 22.6
NC(=O)C1COC(Cl)C1 + water (O) = ammonia (N) + O=C(O)C1COC(Cl)C1: hydrolysis of the C(=O)-N bond, 6.4, 8.7
NC(=O)C1COC(Cl)C1 + chlorine (ClCl) = NC(=O)C1COC(Cl)(Cl)C1 + hydrogen chloride (Cl): chlorination of a saturated carbon, -111.5, -108.3
NC(=O)C1COC(F)C1 + chlorine (ClCl) = NC(=O)C1(Cl)COC(F)C1 + hydrogen chloride (Cl): chlorination of a saturated carbon, -117.4, -112.2
NC(=O)C1COC(F)C1 + water (O) = ammonia (N) + O=C(O)C1COC(F)C1: hydrolysis of the C(=O)-N bond, 6.8, 7.7
NC(=O)C1COC(F)C1 + chlorine (ClCl) = NC(=O)C1CC(F)OC1Cl + hydrogen chloride (Cl): chlorination of a saturated carbon, -132.5, -128.4
NC(=O)C1COC(F)C1 + methane (C) = CC1COC(F)C1 + formamide (NC=O): exchange of groups with methane, 32.9, 25.1